**Geometry, calculated (isolated molecules, Å, at the energy minimum)**

22
C10H10O2
C -0.204 -1.887 0.743
H -3.664 -0.521 -1.277
H -0.456 2.368 -0.748
C 1.792 -0.340 0.732
C -2.289 1.278 -1.177
H 0.243 -2.638 1.382
O 1.615 2.059 0.942
C 2.287 1.079 0.758
H -2.957 2.072 -1.475
O 3.621 1.141 0.558
H 2.225 -0.839 -0.137
H -0.125 0.086 1.586
C -1.579 -0.838 -0.729
C -1.259 -2.090 -0.069
C 0.277 -0.446 0.720
C -1.005 1.442 -0.784
H 0.292 -0.099 -1.394
H 2.211 -0.839 1.610
C -2.666 -0.140 -1.123
H 3.858 2.075 0.608
H -1.812 -3.012 -0.161
C -0.405 0.087 -0.563
SMILES: O=C(O)C[C@@H]1C=CC2=CC=C[C@H]21

20
C8H9BO2
H 1.189 2.729 -0.297
C 0.390 -0.536 -0.825
H -1.141 2.470 -1.425
C -0.144 -1.871 -0.400
C -1.948 -0.544 -1.006
H -2.139 -2.719 -0.439
H -0.437 -0.898 1.554
C 1.243 0.464 -0.000
H 0.916 -0.698 -1.775
O 1.816 1.186 2.346
O 0.047 -0.338 2.171
H 0.457 -2.733 -0.153
C 0.686 1.791 -0.487
B 1.012 0.406 1.569
H -2.981 -0.255 -1.117
C -0.515 1.659 -1.086
C -1.489 -1.868 -0.582
H 2.312 0.388 -0.205
H 1.582 1.118 3.274
C -0.858 0.251 -1.115
SMILES: OB(O)[C@@H]1C=CC2=CC=C[C@@H]21

20
C8H9BO2
H -2.030 2.430 1.729
H -2.374 -0.877 -1.072
H 1.422 -2.838 -2.408
C -1.754 1.546 1.175
B 1.362 -1.431 -1.082
C 1.600 0.779 0.307
H 1.239 2.043 2.024
H -3.699 1.017 0.156
C -2.647 0.805 0.276
C 0.865 1.360 1.277
O 1.031 -1.969 -2.286
O 2.177 -2.154 -0.255
H 0.549 0.566 -1.551
C 0.757 -0.037 -0.663
H 2.667 0.914 0.185
C -0.525 0.991 1.081
C -1.961 -0.158 -0.382
H 2.361 -1.700 0.570
H -0.476 -1.098 0.766
C -0.564 -0.189 0.153
SMILES: OB(O)[C@@H]1C=CC2=CC=C[C@H]21